Reaction energies, computed (gas phase, 298.15 K, ±0.5 to 1 kcal/mol)

reaction: heat of reaction (kcal/mol) | Gibbs energy of reaction (kcal/mol)
BCP(C)C + chlorine, ClCl = BC(Cl)P(C)C + hydrogen chloride, Cl: -28.0 | -27.3
C=CC(C)S(C)=O + hydrogen, [H][H] = CCC(C)S(C)=O: -29.2 | -20.5
C#CN1CCC(C(N)=O)CC1 + water, O = C#CN1CCC(C(=O)O)CC1 + ammonia, N: 0.5 | 1.2
CSC1COC(C#N)C1 + methane, C = hydrogen cyanide, C#N + CSC1COC(C)C1: 3.9 | 3.2
COC(=O)C1CCC(c2ccc(C#N)cc2)C1 + nitric acid, O[N+](=O)[O-] = COC(=O)C1CCC(c2ccc(C#N)cc2[N+](=O)[O-])C1 + water, O: -23.6 | -22.5
c1nncc2c1CC2 + nitric acid, O[N+](=O)[O-] = O=[N+]([O-])c1nncc2c1CC2 + water, O: -26.8 | -26.0